Distorted molecules, computed forces (meV/Å, ±9) and positions (Å). Atoms in the order of the SMILES, hydrogens last

O=C(CS)SCC(F)(F)F

Energy above the relaxed shape: 79 meV

atom Fx Fy Fz x y z
O1 667 -1231 -595 1.243 -0.684 -0.554
C2 -854 467 524 0.961 0.409 -0.187
C3 524 71 521 1.816 1.617 -0.342
S4 1 -460 -331 3.222 1.539 0.821
S5 -158 221 182 -0.566 0.751 0.660
C6 -587 204 920 -1.268 -0.899 0.718
C7 -724 677 -163 -2.312 -1.109 -0.337
F8 578 -368 -225 -3.339 -0.229 -0.178
F9 -157 7 240 -1.825 -0.952 -1.572
F10 88 -249 29 -2.849 -2.322 -0.260
H11 -230 484 -29 1.270 2.496 -0.054
H12 80 26 -398 2.173 1.698 -1.352
H13 -69 352 192 3.681 0.361 0.337
H14 503 -338 -77 -0.487 -1.619 0.576
H15 338 137 -791 -1.740 -1.049 1.717

Bond to hydrogen, length, relaxed length, force on H away from its neighbour:
C3–H11 1.074 1.088 505
C3–H12 1.074 1.088 403
S4–H13 1.354 1.337 -398
C6–H14 1.072 1.089 604
C6–H15 1.115 1.087 -870

N=C(Cc1cccs1)OCCN

Energy above the relaxed shape: 11043 meV

atom Fx Fy Fz x y z
N1 -9148 12257 -1250 -0.175 -0.330 -1.459
C2 3246 -2730 8936 -0.288 0.180 -0.381
C3 -2010 -4870 -911 0.515 -0.483 0.958
C4 -378 9922 127 1.492 -1.780 0.603
C5 384 -4855 -1247 1.250 -2.999 0.433
C6 -28886 -19970 6276 2.533 -3.631 -0.119
C7 27541 22129 -7041 3.377 -3.013 -0.292
S8 -833 -1821 1149 3.081 -1.207 -0.030
O9 617 391 -3430 -1.077 1.067 0.302
C10 -5766 -401 -2204 -1.757 1.758 -0.714
C11 7946 -4803 7477 -2.697 2.836 -0.028
N12 729 1553 -2977 -1.591 3.819 0.762
H13 7863 -11490 -2378 0.249 -1.026 -1.633
H14 307 1489 717 1.162 0.117 1.522
H15 2118 1610 -1660 -0.357 -0.980 1.669
H16 238 -694 325 0.239 -3.374 0.458
H17 318 -1337 -273 2.388 -4.644 -0.360
H18 108 -870 541 4.281 -3.054 -0.889
H19 -644 -66 1483 -1.113 2.100 -1.586
H20 2270 2105 1217 -2.569 0.921 -1.251
H21 -3777 4607 -4272 -3.242 3.483 -0.447
H22 1111 -74 -1724 -3.312 2.449 0.874
H23 -2331 79 -2923 -0.815 3.510 1.505
H24 -1025 -2163 4040 -1.133 4.383 -0.194

Bond to hydrogen, length, relaxed length, force on H away from its neighbour:
N1–H13 0.833 1.016 14093
C3–H14 1.047 1.092 1429
C3–H15 1.230 1.091 -3112
C5–H16 1.079 1.080 26
C6–H17 1.051 1.078 1307
C7–H18 1.084 1.077 -175
C10–H19 1.137 1.090 -1522
C10–H20 1.284 1.091 -3317
C11–H21 0.944 1.091 7234
C11–H22 1.158 1.091 -1908
N12–H23 1.118 1.011 -3583
N12–H24 1.201 1.012 -4623

FC(F)(F)c1ccc(C(Cl)Cl)cc1

Energy above the relaxed shape: 299 meV

atom Fx Fy Fz x y z
F1 229 -100 -340 3.018 0.989 1.677
C2 1316 1515 845 2.748 0.740 0.373
F3 -44 96 42 3.071 1.848 -0.313
F4 470 -807 -131 3.579 -0.192 -0.037
C5 -4096 -1588 -743 1.361 0.403 0.225
C6 2551 1080 915 0.657 0.636 -0.998
C7 -1902 -1234 394 -0.635 0.314 -1.194
C8 998 294 462 -1.317 -0.395 -0.181
C9 -434 51 1075 -2.728 -0.822 -0.381
Cl10 -36 93 72 -2.912 -1.935 -1.741
Cl11 152 -179 -199 -3.809 0.602 -0.546
C12 -1284 27 -1216 -0.656 -0.675 1.049
C13 1586 877 -791 0.647 -0.286 1.244
H14 191 28 -241 1.174 1.192 -1.759
H15 318 0 332 -1.162 0.531 -2.127
H16 39 -111 -593 -3.082 -1.303 0.541
H17 38 29 -113 -1.188 -1.197 1.837
H18 -90 -73 233 1.168 -0.496 2.161

Bond to hydrogen, length, relaxed length, force on H away from its neighbour:
C6–H14 1.075 1.080 277
C7–H15 1.093 1.080 -437
C9–H16 1.099 1.083 -462
C12–H17 1.085 1.082 -115
C13–H18 1.075 1.080 169

FC(F)Cc1cccc(C2CC2)c1

Energy above the relaxed shape: 362 meV

atom Fx Fy Fz x y z
F1 -1247 299 458 0.413 2.811 -1.261
C2 264 -220 -2353 -0.878 3.042 -0.769
F3 657 -963 813 -1.450 4.021 -1.596
C4 -149 802 293 -1.706 1.762 -0.873
C5 1532 86 -2770 -1.228 0.718 0.098
C6 -1864 -33 2376 -1.785 0.568 1.300
C7 1828 -1516 -252 -1.353 -0.397 2.187
C8 -801 1813 -1702 -0.259 -1.235 1.863
C9 -682 -316 1362 0.372 -1.053 0.589
C10 112 -164 -1043 1.529 -1.913 0.274
C11 151 932 -731 2.674 -1.366 -0.522
C12 399 352 417 1.740 -2.346 -1.187
C13 -199 -183 1424 -0.147 -0.097 -0.289
H14 61 309 885 -0.779 3.460 0.200
H15 517 -306 -452 -2.740 2.069 -0.607
H16 -258 225 393 -1.627 1.408 -1.913
H17 197 144 -235 -2.660 1.140 1.606
H18 -524 124 653 -1.817 -0.561 3.125
H19 235 -441 453 0.079 -1.991 2.528
H20 -299 52 62 1.823 -2.649 1.010
H21 -73 -98 86 3.678 -1.691 -0.289
H22 -124 -837 308 2.632 -0.306 -0.845
H23 -5 -41 395 1.078 -1.977 -1.967
H24 -39 -149 6 2.129 -3.335 -1.356
H25 310 129 -849 0.313 0.058 -1.228

Bond to hydrogen, length, relaxed length, force on H away from its neighbour:
C2–H14 1.060 1.090 937
C4–H15 1.111 1.089 -674
C4–H16 1.101 1.090 -462
C6–H17 1.089 1.082 -149
C7–H18 1.059 1.081 789
C8–H19 1.062 1.081 672
C10–H20 1.082 1.082 -74
C11–H21 1.081 1.080 -20
C11–H22 1.109 1.079 -885
C12–H23 1.088 1.079 -294
C12–H24 1.076 1.079 122
C13–H25 1.057 1.083 908

N#CC[C@H]1C[C@@H]1C(F)(F)F

Energy above the relaxed shape: 944 meV

atom Fx Fy Fz x y z
N1 833 -1046 8077 -1.579 2.041 -2.046
C2 -876 600 -8883 -1.435 1.852 -0.811
C3 305 2043 1296 -1.113 1.408 0.526
C4 -723 -891 738 -0.376 0.116 0.647
C5 1274 1284 671 -0.777 -1.073 -0.239
C6 495 -3059 1564 0.555 -0.313 -0.401
C7 1066 -199 469 1.797 -1.086 0.052
F8 -1090 228 654 2.318 -1.894 -0.909
F9 255 957 -143 2.795 -0.260 0.352
F10 -928 344 -1643 1.688 -1.819 1.222
H11 795 -41 -237 -2.055 1.419 1.121
H12 -991 -855 -32 -0.418 2.229 0.905
H13 -379 -33 -1010 -0.074 -0.089 1.698
H14 -568 326 -368 -1.469 -0.934 -1.030
H15 276 -426 159 -0.783 -2.038 0.214
H16 259 766 -1312 0.707 0.278 -1.244

Bond to hydrogen, length, relaxed length, force on H away from its neighbour:
C3–H11 1.114 1.090 -799
C3–H12 1.140 1.090 -1230
C4–H13 1.113 1.080 -1051
C5–H14 1.060 1.080 688
C5–H15 1.066 1.079 452
C6–H16 1.041 1.081 1536

C=C(C#N)CO/C=C/C(F)(F)F

Energy above the relaxed shape: 817 meV

atom Fx Fy Fz x y z
C1 -27 -10 -23 0.690 0.981 2.909
C2 -24 -14 8 1.364 0.816 1.769
C3 108 20 -11 2.764 1.123 1.690
N4 -86 -19 5 3.893 1.357 1.581
C5 73 67 -8 0.770 0.311 0.486
O6 -82 -134 -141 -0.602 0.049 0.695
C7 -118 102 106 -1.287 -0.407 -0.369
C8 -34 320 -769 -0.810 -0.639 -1.594
C9 -394 995 -1734 -1.702 -1.144 -2.668
F10 700 502 -767 -2.961 -1.327 -2.255
F11 145 -2980 3585 -1.754 -0.129 -3.915
F12 -281 1149 -282 -1.270 -2.317 -3.152
H13 7 6 12 1.188 1.349 3.792
H14 12 4 7 -0.362 0.747 2.957
H15 -10 -15 8 0.895 1.061 -0.301
H16 3 -13 4 1.284 -0.601 0.169
H17 -1 24 6 -2.323 -0.579 -0.120
H18 5 -3 -7 0.215 -0.482 -1.885

Bond to hydrogen, length, relaxed length, force on H away from its neighbour:
C1–H13 1.078 1.078 15
C1–H14 1.079 1.079 -12
C5–H15 1.094 1.094 -17
C5–H16 1.094 1.094 11
C7–H17 1.079 1.079 -1
C8–H18 1.077 1.077 6

NC[C@H](O)[C@H](O)S

Energy above the relaxed shape: 729 meV

atom Fx Fy Fz x y z
N1 1879 -1840 3284 0.853 -1.002 1.298
C2 -1685 -1219 18 0.114 -1.347 0.147
C3 -2262 47 -2661 0.129 -0.163 -0.753
O4 1798 -1281 3748 1.314 0.551 -0.807
C5 3051 2456 718 -1.067 0.784 -0.573
O6 -118 291 -380 -0.917 1.817 -1.510
S7 765 -447 -525 -1.215 1.545 1.151
H8 31 -20 -713 0.309 -0.554 2.042
H9 -529 1818 -938 1.231 -1.889 1.763
H10 1294 673 -570 -0.952 -1.709 0.385
H11 56 14 96 0.612 -2.174 -0.361
H12 8 124 452 -0.047 -0.537 -1.789
H13 -893 1243 -2622 1.729 0.212 0.132
H14 -2158 -1220 -307 -1.966 0.335 -0.768
H15 -537 -554 391 0.009 2.123 -1.555
H16 -701 -87 10 0.116 1.855 1.195

Bond to hydrogen, length, relaxed length, force on H away from its neighbour:
N1–H8 1.025 1.011 -543
N1–H9 1.070 1.009 -2101
C2–H10 1.151 1.094 -1528
C2–H11 1.091 1.089 -30
C3–H12 1.115 1.093 -463
O4–H13 1.081 0.973 -3010
C5–H14 1.024 1.090 2489
O6–H15 0.976 0.964 -701
S7–H16 1.367 1.340 -702

C#CCCC(=O)/N=C/CC#N

Energy above the relaxed shape: 3352 meV

atom Fx Fy Fz x y z
C1 44 1 52 -0.930 -1.966 -1.390
C2 -37 4 -51 -0.106 -1.934 -0.510
C3 -2 -10 -5 0.906 -1.826 0.539
C4 27 -22 -19 2.079 -0.940 0.111
C5 -28 -28 29 1.665 0.454 -0.287
O6 22 30 -35 2.197 1.088 -1.162
N7 -37 18 22 0.638 1.005 0.525
C8 110 -58 -100 -0.394 1.420 -0.083
C9 45 1 -29 -1.506 2.089 0.673
C10 -11460 -5027 -3463 -2.809 1.535 0.305
N11 11386 5007 3489 -4.131 0.952 -0.103
H12 -13 0 -10 -1.667 -2.014 -2.152
H13 0 6 -2 1.279 -2.819 0.790
H14 -2 2 12 0.444 -1.418 1.437
H15 -7 8 19 2.611 -1.369 -0.734
H16 -6 5 6 2.781 -0.846 0.942
H17 -17 13 32 -0.510 1.320 -1.163
H18 -16 66 -21 -1.511 3.154 0.430
H19 -10 -15 73 -1.339 1.982 1.742

Bond to hydrogen, length, relaxed length, force on H away from its neighbour:
C1–H12 1.061 1.061 16
C3–H13 1.090 1.090 -6
C3–H14 1.089 1.089 11
C4–H15 1.087 1.087 -21
C4–H16 1.092 1.092 1
C8–H17 1.091 1.091 -31
C9–H18 1.092 1.092 69
C9–H19 1.087 1.087 72